Bonds broken and formed (computed, gas phase, 298.15 K, bond dissociation enthalpies in kcal/mol, from a machine-learned potential, ±0.6 kcal/mol):

COC(=O)c1cccc(OCOC(C)=O)c1 + ammonia (N) -> CC(=O)OCOc1cccc(N)c1 + methyl formate (COC=O): ΔH 11.4 kcal/mol
  broken: C-C in COC(=O)c1cccc(OCOC(C)=O)c1 107.9, N-H in ammonia (N) 107.2
  formed: C-N in CC(=O)OCOc1cccc(N)c1 104.3, C-H in methyl formate (COC=O) 99.4